## Calculated geometry (gas phase, Å, at the energy minimum)

### C#CC#Cc1nc(C#N)nn1[C@H](N)OC, C9H7N5O

22
C#CC#Cc1nc(C#N)nn1[C@H](N)OC C9H7N5O
C 0.5230 -4.7581 -1.8784
C 0.5341 -3.7643 -1.1900
C 0.5436 -2.6370 -0.4151
C 0.5506 -1.6396 0.2725
C 0.5388 -0.4554 1.0461
N 0.6539 -0.3689 2.3639
C 0.5648 0.9673 2.5662
C 0.6346 1.5651 3.8637
N 0.6872 2.0466 4.9135
N 0.4022 1.7048 1.4745
N 0.3909 0.7795 0.5084
C 0.1923 1.1687 -0.8915
N 1.1352 2.1802 -1.2040
O -1.1192 1.6015 -1.0867
C -2.0857 0.5721 -0.9336
H 0.5148 -5.6345 -2.4785
H 0.3862 0.2652 -1.4762
H 0.9904 2.9763 -0.5949
H 1.0003 2.4793 -2.1597
H -2.1509 0.2395 0.1041
H -1.8487 -0.2833 -1.5712
H -3.0382 0.9950 -1.2332

Rotational constants (GHz): 0.808, 0.387, 0.295

### CCN(C)/C(=C/c1cncc(C=O)n1)S(=O)(=O)NC(F)(F)F, C11H13F3N4O3S

35
CCN(C)/C(=C/c1cncc(C=O)n1)S(=O)(=O)NC(F)(F)F C11H13F3N4O3S
C 1.6960 3.0292 -1.9033
C 1.5174 2.9332 -0.3945
N 0.3136 2.1825 -0.0054
C -0.9249 2.8572 -0.3455
C 0.3141 0.8089 -0.1107
C -0.6057 0.1170 -0.8281
C -0.8938 -1.3130 -0.9202
C -1.3898 -1.8039 -2.1428
N -1.6916 -3.0779 -2.3512
C -1.5086 -3.9042 -1.3181
C -1.0456 -3.4367 -0.0953
C -0.8616 -4.3499 1.0657
O -1.1192 -5.5276 1.0247
N -0.7471 -2.1510 0.1107
S 1.5376 -0.0591 0.8956
O 2.0230 -1.1366 0.1071
O 2.4042 0.8805 1.5140
N 0.6562 -0.7563 2.1012
C 0.1415 -0.0084 3.1839
F -0.5259 1.0945 2.8123
F 1.0876 0.3745 4.0217
F -0.7202 -0.7884 3.8383
H 2.6162 3.5654 -2.1301
H 0.8746 3.5612 -2.3810
H 1.7681 2.0355 -2.3460
H 1.4201 3.9252 0.0459
H 2.3803 2.4615 0.0597
H -0.8507 3.8864 -0.0003
H -1.7514 2.3674 0.1654
H -1.1364 2.8732 -1.4205
H -1.2253 0.7159 -1.4842
H -1.5343 -1.1245 -2.9737
H -1.7385 -4.9512 -1.4516
H -0.4673 -3.8662 1.9749
H -0.0127 -1.4142 1.6812

Rotational constants (GHz): 0.350, 0.217, 0.161

### CSc1cccc(/C=C/C2CCC2)c1, C13H16S

30
CSc1cccc(/C=C/C2CCC2)c1 C13H16S
C -1.9606 -3.0142 -2.5714
S -2.1356 -1.6975 -3.7781
C -1.5680 -0.2839 -2.8979
C -1.6531 0.9401 -3.5751
C -1.2387 2.1023 -2.9482
C -0.7329 2.0629 -1.6516
C -0.6280 0.8513 -0.9702
C -0.0652 0.8449 0.3863
C 0.3535 -0.2292 1.0653
C 0.9313 -0.1966 2.4358
C 2.4027 -0.6488 2.6381
C 2.5148 0.4162 3.7496
C 1.3062 1.1379 3.1145
C -1.0612 -0.3212 -1.6049
H -0.9204 -3.1588 -2.2882
H -2.3211 -3.9132 -3.0650
H -2.5692 -2.8239 -1.6901
H -2.0527 0.9706 -4.5799
H -1.3126 3.0460 -3.4703
H -0.4115 2.9748 -1.1665
H 0.0248 1.8206 0.8522
H 0.2937 -1.2114 0.6052
H 0.3002 -0.7796 3.1130
H 3.0036 -0.3764 1.7707
H 2.5878 -1.6894 2.8955
H 2.2585 -0.0014 4.7221
H 3.4485 0.9665 3.8324
H 0.5740 1.6025 3.7710
H 1.6404 1.8654 2.3748
H -1.0092 -1.2566 -1.0691

Rotational constants (GHz): 1.192, 0.255, 0.215